**Vibrations, computed (isolated molecules, harmonic)**

NC(=O)/C=C\C=N/Oc1ccccc1, C10H10N2O2

Harmonic vibrations (cm^-1): 14, 25, 35, 72, 77, 122, 165, 214, 237, 295, 320, 417, 433, 474, 481, 510, 560, 586, 621, 670, 701, 726, 764, 764, 832, 840, 852, 883, 912, 951, 952, 981, 998, 1013, 1017, 1045, 1076, 1098, 1135, 1170, 1182, 1243, 1271, 1312, 1324, 1331, 1350, 1457, 1492, 1527, 1620, 1629, 1644, 1653, 1681, 1754, 3164, 3184, 3191, 3203, 3212, 3214, 3238, 3247, 3615, 3757
Zero-point energy: 487.7 kJ/mol
Entropy at 298.15 K (vibrations below 60 cm^-1 counted as 60): 485.1 J/(mol K)
Rotational constants (GHz): 3.142, 0.226, 0.211

NC(=O)/C=C\C=N\Oc1ccccc1, C10H10N2O2

Harmonic vibrations (cm^-1): 19, 27, 46, 61, 112, 142, 161, 204, 252, 277, 294, 415, 417, 421, 483, 511, 565, 574, 622, 630, 701, 716, 756, 764, 827, 838, 840, 877, 911, 982, 991, 998, 1007, 1010, 1020, 1046, 1080, 1099, 1144, 1170, 1181, 1240, 1259, 1304, 1321, 1342, 1351, 1468, 1493, 1526, 1613, 1628, 1644, 1652, 1682, 1753, 3166, 3184, 3186, 3192, 3200, 3205, 3213, 3245, 3615, 3757
Zero-point energy: 487.1 kJ/mol
Entropy at 298.15 K (vibrations below 60 cm^-1 counted as 60): 484.7 J/(mol K)
Rotational constants (GHz): 2.988, 0.221, 0.206

C[C@H](CCF)S(C)(=O)=O, C5H11FO2S

Harmonic vibrations (cm^-1): 41, 51, 116, 172, 195, 202, 231, 280, 294, 329, 366, 434, 500, 511, 546, 700, 773, 840, 881, 960, 968, 974, 1012, 1059, 1095, 1146, 1164, 1186, 1238, 1269, 1302, 1350, 1358, 1371, 1396, 1419, 1426, 1461, 1466, 1487, 1504, 1510, 1535, 3050, 3054, 3065, 3070, 3077, 3111, 3126, 3132, 3139, 3167, 3183
Zero-point energy: 432.4 kJ/mol
Entropy at 298.15 K (vibrations below 60 cm^-1 counted as 60): 423.7 J/(mol K)
Rotational constants (GHz): 2.498, 0.820, 0.777